**Computed bonds broken and formed (isolated molecules, 298.15 K, bond dissociation enthalpies in kJ/mol, from a machine-learned potential, ±2 kJ/mol)**

CSCC(C)C1CC1 + water (O) → hydroxycyclopropane (OC1CC1) + CCCSC; broken C-C in CSCC(C)C1CC1 402.5, O-H in water (O) 496.4; formed C-O in hydroxycyclopropane (OC1CC1) 429.6, C-H in CCCSC 406.8; ΔH 898.9 - 836.4 = 62.5 kJ/mol

CCC#CCCl + hydrogen fluoride (F) → CCC#CC(F)Cl + hydrogen ([H][H]); broken C-H in CCC#CCCl 363.5, F-H in hydrogen fluoride (F) 570.3; formed C-F in CCC#CC(F)Cl 408.7, H-H in hydrogen ([H][H]) 435.4; ΔH 933.8 - 844.1 = 89.7 kJ/mol

CCC(C)(C)C1CO1 + water (O) → CC(C)(O)C1CO1 + ethane (CC); broken C-C in CCC(C)(C)C1CO1 348.6, O-H in water (O) 496.4; formed C-O in CC(C)(O)C1CO1 400.3, C-H in ethane (CC) 422.8; ΔH 845.0 - 823.1 = 21.9 kJ/mol

C=CCCC(=O)C=CS + hydrogen sulfide (S) → SC=CS + C=CCCC=O; broken C-C in C=CCCC(=O)C=CS 416.2, S-H in hydrogen sulfide (S) 380.5; formed C-S in SC=CS 366.3, C-H in C=CCCC=O 373.1; ΔH 796.7 - 739.4 = 57.3 kJ/mol